Calculated acidities (gas phase, 298.15 K, machine-learned potential, ±0.5 kcal/mol):

C=CC(C)C(=O)O

ion formed: atom; deprotonation enthalpy (kcal/mol)
C=CC(C)C(=O)[O-]: O; 342.2
C=C[C-](C)C(=O)O: C; 351.9

CC(=O)OCC(N)CC(C)C

[CH2-]C(=O)OCC(N)CC(C)C: C; 367.7
CC(=O)OCC([NH-])CC(C)C: N; 387.2

S=C(NBr)NC1CC1

S=C([N-]Br)NC1CC1: N; 332.5
S=C([N-]C1CC1)NBr: N; 335.8

C(#CC(Nc1ncc[nH]1)C1CC1)c1cccc2c[nH]cc12

C(#CC(Nc1ncc[nH]1)C1CC1)c1cccc2c[n-]cc12: N; 337.6
C(#CC(Nc1ncc[n-]1)C1CC1)c1cccc2c[nH]cc12: N; 341.7
C(#CC([N-]c1ncc[nH]1)C1CC1)c1cccc2c[nH]cc12: N; 352.1

CSC1CC(C#N)CCC1=O

CS[C-]1CC(C#N)CCC1=O: C; 347.2
CSC1CC(C#N)C[CH-]C1=O: C; 352.4
CSC1C[C-](C#N)CCC1=O: C; 363.5